A relaxed molecule, computed positions (Å). Atoms in the order of the SMILES, hydrogens last

**C#C[C@H]1CC[C@H](Cc2ccccc2)C1=O**

Bonds of each atom but hydrogen, with their lengths:
C1: C2 1.20, H16 1.05
C2: C1 1.20, C3 1.46
C3: C2 1.46, C4 1.53, C14 1.53, H17 1.10
C4: C3 1.53, C5 1.53, H18 1.10, H19 1.09
C5: C4 1.53, C6 1.53, H20 1.09, H21 1.09
C6: C5 1.53, C7 1.53, C14 1.53, H22 1.09
C7: C6 1.53, C8 1.51, H23 1.09, H24 1.10
C8: C7 1.51, C9 1.39, C13 1.40
C9: C8 1.39, C10 1.39, H25 1.08
C10: C9 1.39, C11 1.39, H26 1.08
C11: C10 1.39, C12 1.39, H27 1.08
C12: C11 1.39, C13 1.39, H28 1.09
C13: C8 1.40, C12 1.39, H29 1.08
C14: C3 1.53, C6 1.53, O15 1.21
O15: C14 1.21

C6 [C@H]: H22, C7, C14 anticlockwise seen from C5

29
C#C[C@H]1CC[C@H](Cc2ccccc2)C1=O
C 2.05 4.27 1.05
C 1.70 3.13 0.88
C 1.27 1.75 0.71
C 1.78 0.75 1.75
C 0.81 -0.43 1.62
C -0.56 0.24 1.46
C -1.67 -0.56 0.78
C -1.28 -1.10 -0.57
C -1.36 -0.30 -1.71
C -0.96 -0.79 -2.95
C -0.48 -2.09 -3.07
C -0.41 -2.90 -1.94
C -0.81 -2.41 -0.70
C -0.25 1.55 0.74
O -1.07 2.31 0.28
H 2.35 5.27 1.19
H 1.57 1.39 -0.29
H 1.70 1.20 2.75
H 2.82 0.47 1.59
H 0.85 -1.11 2.47
H 1.05 -1.00 0.72
H -0.91 0.55 2.45
H -2.54 0.09 0.69
H -1.95 -1.39 1.44
H -1.73 0.71 -1.62
H -1.03 -0.16 -3.82
H -0.17 -2.47 -4.03
H -0.05 -3.92 -2.03
H -0.75 -3.04 0.17